Enthalpies of isomers (calculated, gas phase, 298.15 K):

**C8H9NO2 (±0.9 kJ/mol)**

| isomer | ΔH relative to the lowest isomer listed (kJ/mol) |
| --- | --- |
| N[C@@H](C=O)/C=C/c1ccco1 | 0 |
| N[C@@H](C=O)/C=C\c1ccco1 | 5 |

**C8H13FO2 (±2 kJ/mol)**

| isomer | ΔH relative to the lowest isomer listed (kJ/mol) |
| --- | --- |
| CC(=O)O[C@@H]1CC[C@H](CF)C1 | 35 |
| C=C[C@@H](CF)O/C=C/COC | 305 |
| C=C(C)C[C@@H](CF)OC(C)=O | 91 |
| COC(=O)[C@@H]1CC[C@H](CF)C1 | 55 |
| CC(C)(C)COC(=O)/C=C/F | 93 |
| CC(=O)O[C@H]1CC[C@@H](F)CC1 | 0 |
| C=C[C@@H](CF)OC(=O)CCC | 115 |
| C=C[C@@H](CF)O/C=C\CCO | 259 |

**C8H16N2O2 (±0.9 kJ/mol)**

| isomer | ΔH relative to the lowest isomer listed (kJ/mol) |
| --- | --- |
| COC(=O)[C@@H]1CNCC[C@@H]1CN | 1 |
| COC(=O)[C@@H]1CNCC[C@H]1CN | 0 |